## Geometry (computed, isolated molecules, Å, at the energy minimum)

52
C15H29BN2O4S
H -1.20 1.39 1.25
C -0.50 0.61 1.55
H 1.77 2.16 -0.33
H 0.55 -2.40 0.77
C 1.12 2.34 1.77
H 1.06 0.57 3.06
N 0.71 3.73 2.02
C 0.37 1.27 2.60
C -2.17 -3.66 1.08
H 2.86 -1.55 -1.13
C 1.63 -0.52 0.30
H -1.24 -1.27 -5.84
H 2.83 0.31 1.95
O 0.33 0.22 -4.78
H 0.93 3.94 2.99
H -2.79 -4.54 1.23
H 2.17 -0.05 -1.75
H -2.04 -0.31 2.72
H 2.28 -2.44 1.01
H 1.27 -1.60 2.17
N -0.53 0.21 -0.82
C -0.45 0.82 -2.03
B -0.93 -0.07 -4.36
C -1.54 0.61 -3.07
H -0.23 1.73 3.38
C 1.40 -1.81 1.11
H -1.56 -3.51 1.97
H -1.80 1.63 -3.37
S -3.33 -2.30 0.83
H -0.75 -1.85 -0.55
C -2.23 -0.87 0.66
H 3.71 -0.68 0.80
O -1.70 -0.95 -5.06
C 0.41 0.51 0.29
H 0.73 0.85 -4.16
H -0.82 -1.45 2.20
C -1.38 -0.97 -0.60
C 1.97 -0.92 -1.14
H -1.54 -3.83 0.21
H 3.26 0.95 0.35
H -0.89 4.48 1.35
C 2.92 0.07 0.89
H 2.19 2.35 2.02
C -1.38 -0.58 1.89
H -2.45 0.13 -2.73
H -2.03 -1.11 -1.46
H 1.17 -1.49 -1.61
H 0.10 2.60 -0.10
H -2.94 -0.05 0.53
O 0.49 1.55 -2.35
O -0.73 3.79 2.00
C 0.90 1.97 0.29

Structure: CS[C@H]1C[C@H]2C[C@H](NO)C[C@]2(C(C)(C)C)N(C(=O)CB(O)O)C1

52
C15H29BN2O4S
B -3.32 2.25 -0.73
H 4.07 -0.45 -1.38
H 1.27 -4.37 -1.51
N -0.11 0.83 0.16
H 3.07 1.43 -2.18
C 2.80 1.12 0.43
C 3.18 -0.89 -0.94
C 0.82 -1.30 1.01
H 2.79 -1.64 -1.63
H -2.76 1.29 -2.27
C -1.83 2.59 -0.31
H 0.86 1.10 1.97
H -0.71 0.06 3.37
N 1.09 -3.44 -1.89
O 0.21 -3.72 -3.00
H 1.45 1.97 -1.76
H -1.30 -1.63 0.98
C 0.31 -2.71 -0.90
H -0.54 -2.10 2.49
H 1.67 0.54 -2.76
O -0.88 1.20 -1.95
C 0.77 -0.33 -0.22
C -0.94 0.02 2.31
C -0.16 1.10 1.58
H -0.55 2.09 1.77
C -3.07 1.63 3.13
H 0.50 -1.05 -2.29
H -0.66 -3.19 -0.78
O -4.33 2.74 0.04
H 2.13 -2.86 0.24
H 2.93 0.61 1.38
C 0.11 -1.24 -1.30
C -0.54 -1.33 1.71
H 1.60 -1.02 1.72
H -5.19 2.51 -0.33
H 2.21 2.03 0.59
H -2.75 1.46 4.15
S -2.74 0.18 2.11
O -3.60 1.54 -1.85
H -0.95 -1.02 -1.36
H -1.79 2.87 0.73
H 3.49 -1.40 -0.02
H -4.14 1.78 3.10
H 3.79 1.44 0.09
C 2.18 0.23 -0.65
H 0.68 -3.33 -3.74
H -2.59 2.52 2.73
H -1.53 3.46 -0.90
H 0.73 -3.47 1.11
C -0.89 1.48 -0.74
C 2.07 1.09 -1.92
C 1.08 -2.69 0.43

Structure: CS[C@H]1C[C@H]2C[C@H](NO)C[C@@]2(C(C)(C)C)N(C(=O)CB(O)O)C1

52
C15H29BN2O4S
C 0.68 -1.65 0.47
H -2.37 1.38 0.16
C -2.55 0.54 -2.01
O -0.45 -0.48 -2.51
O -2.24 -0.34 -4.43
H 3.11 1.80 1.44
H 0.19 0.12 2.79
O -4.28 0.66 -3.81
C 2.69 0.85 1.10
H -2.11 -0.08 1.08
C 1.17 0.94 1.03
C -3.50 2.67 2.41
H 1.58 -1.42 2.47
C -1.01 1.61 1.78
S -2.17 1.71 3.16
O 4.59 -0.62 -1.70
H 4.82 -0.29 0.20
C -0.69 -2.08 1.04
C -1.61 0.78 0.64
H -4.20 2.92 3.21
H 2.73 -1.88 1.18
C 0.70 -0.13 0.01
H 0.76 1.77 2.98
H -3.11 3.59 1.98
H -1.49 -1.97 0.30
H -2.65 1.62 -1.83
H 0.33 -2.40 -1.56
B -3.02 0.26 -3.50
N 4.03 -0.57 -0.38
H 4.42 -1.52 -1.97
N -0.67 0.33 -0.41
H -3.27 0.08 -1.33
H 1.58 -3.05 1.81
H 3.04 0.08 1.77
C 0.32 1.07 2.28
H -1.39 -0.55 -4.00
H -4.49 0.45 -4.72
H 1.91 -0.62 -1.81
C -1.14 0.09 -1.66
H 2.01 -2.52 -1.02
C 1.71 -2.00 1.55
C 1.76 0.17 -1.08
H 1.42 1.04 -1.64
H 3.52 1.41 -0.84
H 0.80 -3.62 -0.38
C 3.07 0.54 -0.36
C 0.97 -2.60 -0.71
H -0.63 -3.14 1.29
H -0.84 2.63 1.42
H 0.99 1.87 0.48
H -0.96 -1.55 1.94
H -4.03 2.10 1.65

Structure: CS[C@H]1C[C@H]2C[C@@H](NO)C[C@]2(C(C)(C)C)N(C(=O)CB(O)O)C1

52
C15H29BN2O4S
H -1.96 2.27 1.30
C -1.30 4.93 0.09
O 0.75 -2.06 -1.82
H 0.34 -2.61 0.75
H -1.36 -2.54 4.72
C -0.63 2.31 -0.41
H -1.50 4.64 1.12
C 0.05 -0.45 0.35
H -0.25 5.20 -0.02
C 0.03 -0.54 -3.52
H -0.83 -0.18 3.10
C -1.00 1.84 1.01
C -0.46 -1.89 0.62
B 0.24 -1.68 -4.61
H -2.38 -2.23 1.59
O 0.70 -2.91 -4.32
C 1.52 -0.21 0.90
N -0.01 -0.06 -1.09
H -0.23 1.59 -2.36
S -1.73 3.60 -1.05
H 1.63 1.98 1.04
C 0.29 -0.95 -2.08
H 0.09 -2.07 -6.49
H -1.74 1.00 -1.69
H -1.91 5.79 -0.17
O -1.83 -2.82 3.93
H 2.09 1.32 -0.54
C -1.39 -1.86 1.86
H 2.63 -0.29 2.73
C -1.12 0.34 1.00
H 2.22 -2.27 0.53
H 0.70 0.30 -3.77
C 1.58 -0.33 2.43
N -0.82 -2.69 2.91
O -0.07 -1.34 -5.89
C 2.11 1.15 0.53
C 2.50 -1.24 0.33
H -0.97 -0.13 -3.63
H -2.51 -0.13 2.59
H -0.27 2.18 1.74
C -0.69 1.20 -1.46
H 2.62 -1.13 -0.75
H 0.37 2.74 -0.41
H -1.95 0.12 0.32
H 1.17 -1.27 2.80
H 0.86 -2.94 -3.35
H -0.75 -3.64 2.54
H 3.16 1.16 0.84
H 1.07 0.50 2.92
C -1.50 -0.39 2.28
H -1.03 -2.23 -0.25
H 3.48 -1.07 0.79

Structure: CS[C@H]1C[C@@H]2C[C@H](NO)C[C@@]2(C(C)(C)C)N(C(=O)CB(O)O)C1